Conformers (calculated, gas phase, atoms numbered as in the SMILES, hydrogens last, ±0.1 kcal/mol)

O=C(N[C@H]1CN[C@]2(F)[C@H]1C[C@H](CO)[C@@H]2NO)[C@@H]1CCCCOC1:

conformer	shape	energy above the lowest (kcal/mol)
1	O1-C2-N3-C4 14°; C2-N3-C4-C5 72°; C10-C11-C12-O13 66°; C11-C12-O13-H35 -178°; C11-C14-N15-O16 167°; hydrogen bond O16-H···O22 1.94 Å	0.00
2	O1-C2-N3-C4 0°; C2-N3-C4-C5 -16°; C10-C11-C12-O13 -171°; C11-C12-O13-H35 -172°; C11-C14-N15-O16 174°; hydrogen bond N3-H···O22 1.88 Å; hydrogen bond N6-H···O16 2.12 Å; hydrogen bond O16-H···O1 1.83 Å	3.43
3	O1-C2-N3-C4 -3°; C2-N3-C4-C5 175°; C10-C11-C12-O13 -49°; C11-C12-O13-H35 -30°; C11-C14-N15-O16 -83°; hydrogen bond O13-H···N6 1.93 Å	6.41
4	O1-C2-N3-C4 -3°; C2-N3-C4-C5 178°; C10-C11-C12-O13 -66°; C11-C12-O13-H35 -71°; C11-C14-N15-O16 85°; hydrogen bond N6-H···O13 2.18 Å	6.65
5	O1-C2-N3-C4 -6°; C2-N3-C4-C5 141°; C10-C11-C12-O13 63°; C11-C12-O13-H35 -61°; C11-C14-N15-O16 -60°; hydrogen bond N3-H···O16 2.19 Å	7.01

O=C(N[C@H]1CN[C@@]2(F)[C@H]1C[C@H](CO)[C@H]2NO)[C@H]1CCCCOC1:

conformer	shape	energy above the lowest (kcal/mol)
1	O1-C2-N3-C4 10°; C2-N3-C4-C5 74°; C10-C11-C12-O13 169°; C11-C12-O13-H35 31°; C11-C14-N15-O16 -77°; hydrogen bond O13-H···O16 2.20 Å	0.00
2	O1-C2-N3-C4 7°; C2-N3-C4-C5 82°; C10-C11-C12-O13 179°; C11-C12-O13-H35 177°; C11-C14-N15-O16 54°	1.43
3	O1-C2-N3-C4 -10°; C2-N3-C4-C5 146°; C10-C11-C12-O13 58°; C11-C12-O13-H35 68°; C11-C14-N15-O16 -176°	2.68
4	O1-C2-N3-C4 -8°; C2-N3-C4-C5 140°; C10-C11-C12-O13 175°; C11-C12-O13-H35 82°; C11-C14-N15-O16 -170°	4.05
5	O1-C2-N3-C4 3°; C2-N3-C4-C5 104°; C10-C11-C12-O13 175°; C11-C12-O13-H35 1°; C11-C14-N15-O16 -51°; hydrogen bond O13-H···O16 2.01 Å	4.94

C=Cc1ccccc1NCc1ccc(N(C)C)cc1:

conformer	shape	energy above the lowest (kcal/mol)
1	C1-C2-C3-C4 -38°; C7-C8-N9-C10 12°; C8-N9-C10-C11 174°; N9-C10-C11-C12 72°; C13-C14-N15-C16 -164°	0.00
2	C1-C2-C3-C4 -37°; C7-C8-N9-C10 11°; C8-N9-C10-C11 174°; N9-C10-C11-C12 57°; C13-C14-N15-C16 19°	0.04
3	C1-C2-C3-C4 -36°; C7-C8-N9-C10 10°; C8-N9-C10-C11 175°; N9-C10-C11-C12 53°; C13-C14-N15-C16 -165°	0.10
4	C1-C2-C3-C4 -152°; C7-C8-N9-C10 -18°; C8-N9-C10-C11 -169°; N9-C10-C11-C12 -77°; C13-C14-N15-C16 19°	0.33
5	C1-C2-C3-C4 40°; C7-C8-N9-C10 -11°; C8-N9-C10-C11 -65°; N9-C10-C11-C12 -13°; C13-C14-N15-C16 -18°	0.55

O=C(O)[C@H]1N[C@@H]1c1ccco1:

conformer	shape	energy above the lowest (kcal/mol)
1	O1-C2-O3-H12 -1°; O1-C2-C4-N5 -20°; N5-C6-C7-C8 4°	0.00
2	O1-C2-O3-H12 -174°; O1-C2-C4-N5 176°; N5-C6-C7-C8 143°; hydrogen bond O3-H···N5 1.98 Å	0.92
3	O1-C2-O3-H12 -1°; O1-C2-C4-N5 -20°; N5-C6-C7-C8 -87°	1.47
4	O1-C2-O3-H12 1°; O1-C2-C4-N5 156°; N5-C6-C7-C8 4°	1.78

Cc1ccc([C@H](Br)CCc2ccc(F)cc2)cc1:

conformer	shape	energy above the lowest (kcal/mol)
1	C4-C5-C6-Br7 -116°; C5-C6-C8-C9 -174°; C6-C8-C9-C10 59°; C8-C9-C10-C11 77°	0.00
2	C4-C5-C6-Br7 -107°; C5-C6-C8-C9 -59°; C6-C8-C9-C10 -59°; C8-C9-C10-C11 112°	0.00
3	C4-C5-C6-Br7 -115°; C5-C6-C8-C9 -174°; C6-C8-C9-C10 59°; C8-C9-C10-C11 -99°	0.01
4	C4-C5-C6-Br7 72°; C5-C6-C8-C9 -62°; C6-C8-C9-C10 79°; C8-C9-C10-C11 67°	0.51
5	C4-C5-C6-Br7 70°; C5-C6-C8-C9 -61°; C6-C8-C9-C10 -179°; C8-C9-C10-C11 -90°	1.01

C=C[C@H](OC(=O)CCC)B(O)O:

conformer	shape	energy above the lowest (kcal/mol)
1	C1-C2-C3-O4 -116°; C2-C3-O4-C5 -63°; C3-O4-C5-O6 -6°; O4-C5-C7-C8 -125°; C5-C7-C8-C9 63°; hydrogen bond O12-H···O6 1.81 Å	0.00
2	C1-C2-C3-O4 -132°; C2-C3-O4-C5 -80°; C3-O4-C5-O6 0°; O4-C5-C7-C8 -53°; C5-C7-C8-C9 -59°	0.27
3	C1-C2-C3-O4 -121°; C2-C3-O4-C5 87°; C3-O4-C5-O6 3°; O4-C5-C7-C8 -85°; C5-C7-C8-C9 -179°	1.38